Geometry (computed, isolated molecules, Å, at the energy minimum):

18
C9H7BrO
C -1.7942 -1.4122 1.5966
H -2.6745 -0.8451 1.3260
C -1.1344 -1.3779 2.9217
H 1.8714 2.9713 -1.3694
H 0.9701 1.7421 -3.3226
O 0.6060 -0.2380 1.5089
H -0.3178 -1.4253 -0.7303
C 0.1451 -0.4598 -0.8735
C 0.8805 1.3247 -2.3305
C -0.4929 -0.8500 1.9197
H -0.1229 -0.4532 -2.9939
C 1.3874 2.0148 -1.2340
Br -1.9320 -3.1392 0.6226
C 0.2637 0.0928 -2.1456
C 1.2694 1.4819 0.0435
H -1.2192 -1.6812 3.9460
H 1.6503 1.9991 0.9116
C 0.6440 0.2553 0.2033
SMILES: Br[C@H]1C=C1Oc1ccccc1

18
C4H10ClNOSi
C -0.0753 1.5064 1.7479
H 1.8022 0.6194 -2.9047
Si -1.4772 -1.8899 -0.2666
C 0.4864 0.0972 -0.0108
H -2.4160 -0.8153 -0.6283
H -0.2146 -1.0260 1.6692
C 1.4243 1.0082 -1.9656
H -1.0456 -2.5995 -1.4837
Cl -1.8676 1.2860 1.8609
H 0.0967 2.5354 2.0375
H 2.2056 1.5301 -1.4194
H 0.3494 0.8354 2.4938
H -2.1359 -2.8476 0.6421
H 0.8324 -1.9097 0.5454
O 0.9845 -0.1387 -1.2350
C 0.0306 -1.1736 0.6206
H 0.5948 1.6907 -2.1322
N 0.4253 1.2913 0.4291
SMILES: CO/C(C[SiH3])=N/CCl

18
C4H10ClNOSi
C 0.0371 0.2318 0.0583
H 0.3340 0.8371 3.2384
H 1.0782 -1.6019 0.4076
C -0.2041 2.3183 -0.9317
Si -0.0384 -1.8478 -1.7913
O 0.1251 0.8708 1.2432
Cl -1.8312 2.8569 -0.3848
C 0.1286 -1.2578 -0.0096
H 0.0664 -3.3245 -1.7402
H 1.0608 -1.3386 -2.6252
H -1.3516 -1.4958 -2.3494
N -0.1282 0.8879 -1.0223
H -0.6539 -1.7141 0.6020
H -0.5567 -0.5551 2.5963
C 0.2894 0.1097 2.4354
H 0.5041 2.7415 -0.2238
H -0.0724 2.7473 -1.9168
H 1.2129 -0.4657 2.4139
SMILES: CO/C(C[SiH3])=N\CCl

47
C14H25BClN3O3
C -4.2244 -0.0316 -0.5742
H 0.7832 -0.9183 3.4139
Cl 2.3008 2.9683 0.2245
C -2.9468 -1.8137 1.4088
H -2.4240 -2.6890 1.7916
H 2.8962 0.3278 0.5243
H -0.1093 -1.2413 -0.1632
H 3.0883 -1.6657 1.7638
C 2.0779 -1.2666 1.6970
H 0.6085 1.4546 3.1071
H 1.0106 4.1170 -1.4212
H 1.4000 -2.1030 1.5276
H -2.9835 -1.0586 2.1915
C 2.6836 -1.6929 -1.2054
O -1.4014 0.8733 1.7308
H 1.3560 -0.0050 -2.6927
H -4.5798 0.4221 -1.4975
H 2.2680 1.5687 2.5006
C 0.5857 1.4477 -1.3094
H -3.3386 -2.4448 -1.2511
C -2.2008 -1.2774 0.2171
C 1.9525 -0.2436 0.5643
C 1.6747 -0.4759 2.9700
C 0.8948 0.7463 1.0651
H 2.4559 -2.0324 -2.2143
N 1.6591 -0.7551 -0.7706
C -2.5121 -1.7487 -1.1532
H 2.4547 -0.4930 3.7280
H 3.6815 -1.2306 -1.2114
H -3.9598 -2.1104 1.1493
O 0.6329 3.8917 -2.2753
H 0.0600 2.8201 -4.3143
C 0.8019 1.9455 0.1205
C -0.5591 0.2222 1.1333
H -4.8671 -0.8868 -0.3442
H 2.6102 0.8372 -1.7758
B 0.4606 2.5532 -2.4423
H 0.0004 2.6080 0.4383
H -4.3074 0.6990 0.2285
O 0.1203 2.1002 -3.6826
N -0.8325 -0.9363 0.4870
N -2.8237 -0.3791 -0.7453
C 1.3646 0.9597 2.5029
H -1.7256 -1.8506 -1.8902
H -0.4023 0.9655 -1.3010
H 2.7050 -2.5568 -0.5448
C 1.6101 0.3794 -1.7056
SMILES: CN1C[C@H](B(O)O)[C@H](Cl)[C@]2(C(=O)N[C@]3(C)C[N@@]3C)CCC[C@@H]12

47
C14H25BClN3O3
H 1.1222 1.3190 2.9898
H 3.7206 -1.4362 -0.0504
N 0.9427 -0.4104 0.8447
C 0.7551 -1.6251 -2.5310
C -2.7762 -1.6367 0.1910
H -0.6127 1.7508 0.8972
H 2.3249 -2.4788 0.2910
O -1.1618 4.3508 0.0347
C 1.8595 -0.4025 1.9493
N -1.7386 -0.6209 0.0901
C -2.3509 0.7126 0.2024
H -2.3339 -2.6292 0.1435
H -1.5692 5.2134 0.1167
H 0.6694 -2.1281 -3.4916
H 1.2862 -2.4767 2.3866
H 3.9176 -2.8815 0.9587
H 0.2793 2.4929 -1.2255
C -0.3821 -2.0304 -1.5560
H -3.1269 0.8298 -0.5686
H -1.0863 -2.7247 -2.0105
C 3.2490 -2.0610 0.7051
C 2.0671 0.9372 2.6003
C 1.9028 -1.6569 2.7407
H 2.0668 -1.6177 3.8088
C -0.5118 1.7483 -1.2099
H -0.0241 -0.7026 0.9779
N 3.0327 -1.2638 1.9005
H -3.2923 -1.5316 1.1437
H 2.7738 0.8374 3.4205
O -3.2973 3.3698 0.5927
H 2.4667 1.6429 1.8748
O 2.2641 0.8227 -0.5227
C -1.0545 -0.7030 -1.1970
H 0.0209 -2.5065 -0.6615
B -1.9843 3.2811 0.2321
Cl -1.5666 2.1732 -2.6179
H -2.8491 0.7762 1.1695
H -0.0138 0.1787 -3.4855
H 1.7219 -1.8985 -2.1085
H 1.6308 0.3759 -2.8585
H -1.7793 -0.4710 -1.9959
C -1.3373 1.8476 0.0781
C 1.1990 0.2706 -0.2963
C 0.6670 -0.0931 -2.6800
H -3.5162 -1.5428 -0.6171
C 0.0613 0.3385 -1.3450
H -3.6362 4.2606 0.6893
SMILES: CN1C[C@H](B(O)O)[C@H](Cl)[C@]2(C(=O)N[C@@]3(C)C[N@@]3C)CCC[C@@H]12

24
C10H13N
C 2.1720 1.2846 1.0533
H 0.9206 3.0234 1.2715
N 0.5427 -0.2830 2.3756
H 0.0233 3.0620 -1.1004
H -0.4452 -3.2695 -0.8417
C -1.9363 -0.6527 -0.0904
H -1.8249 -2.2049 1.5424
C 0.1101 -0.1675 -1.6722
C -1.8866 -2.0942 0.4635
C -0.9738 -1.0915 -1.2111
H 0.7530 -0.5164 -2.4753
H -2.7034 -2.7034 0.0795
C 0.5397 2.2126 -0.6664
H 0.2888 -2.0892 0.2707
H -1.5392 -1.4338 -2.0807
H 2.9572 1.5914 1.7428
C -0.5848 -2.3153 -0.3376
C 0.3334 1.0227 -1.1729
C 1.2604 0.4025 1.7823
H -1.4506 0.0427 0.5911
C 1.4705 2.5130 0.4789
H -2.9005 -0.2498 -0.3934
H 2.2381 3.2100 0.1368
H 2.6353 0.7064 0.2537
SMILES: N#CCCC=C=CC1CCC1